**Geometry and vibrations of C[Si](C)(C)[C@@H]1O[C@H]1c1ccc(Cl)cc1, C11H15ClOSi, calculated (gas phase, Å, at the energy minimum)**

Harmonic vibrations (cm^-1): 27, 41, 48, 69, 122, 146, 149, 161, 163, 174, 188, 203, 224, 274, 285, 335, 368, 391, 415, 493, 525, 619, 638, 680, 682, 690, 707, 712, 735, 763, 783, 816, 840, 850, 854, 868, 871, 897, 914, 965, 987, 1034, 1094, 1117, 1118, 1135, 1191, 1216, 1266, 1286, 1290, 1295, 1299, 1317, 1334, 1414, 1456, 1458, 1461, 1463, 1470, 1471, 1479, 1533, 1623, 1650, 3028, 3028, 3029, 3079, 3110, 3111, 3112, 3113, 3116, 3117, 3123, 3176, 3196, 3213, 3215
Zero-point energy: 604 kJ/mol
Entropy at 298.15 K (vibrations below 60 cm^-1 counted as 60): 539.1 J/(mol K)
Rotational constants (GHz): 1.578, 0.193, 0.188

29
C11H15ClOSi
H 1.7923 -2.1575 3.9952
Si -1.8046 0.7186 -1.3447
C 1.5146 -0.2997 1.1625
H -0.0592 2.1417 -2.3974
H 4.6615 -1.5615 0.8823
H -1.0381 -0.9020 0.5313
H -4.1721 1.3989 -1.5788
H -1.6699 2.8063 -2.6505
C 2.7790 -0.5418 0.6321
C -1.7675 -0.5781 -2.6867
H -0.8815 2.9938 -1.0841
C 2.0558 -1.7062 3.0503
Cl 4.4217 -2.9771 3.3300
H 3.0658 -0.0831 -0.3055
H -2.3266 -0.2461 -3.5627
C -0.8128 0.0800 0.1161
H -0.7454 -0.7893 -3.0034
C 3.3077 -1.9453 2.4969
C 0.5530 0.5562 0.4241
H -3.5648 1.7567 0.0391
C -1.0261 2.3109 -1.9224
O -0.5496 1.0613 1.1608
C -3.5502 1.0213 -0.7658
C 3.6811 -1.3687 1.2915
H 1.0040 1.2765 -0.2521
H -2.2124 -1.5136 -2.3449
C 1.1626 -0.8831 2.3783
H -4.0082 0.1045 -0.3925
H 0.1900 -0.6734 2.8011